Tautomers (calculated, gas phase, 298.15 K, machine-learned potential, ±0.5 kcal/mol):

tautomer A	tautomer B	ΔH (A to B) (kcal/mol)	ΔG (A to B) (kcal/mol)	B at equilibrium (%)
C#CCC(O)C(=O)NCOC	C#CC=C(O)C(O)NCOC	20.8	20.9	<1
C#CCC(O)C(=O)NCOC	C#CCC(O)C(O)=NCOC	13.5	13.0	<1
C#CCC(O)C(=O)NCOC	C#CCC(=O)C(O)NCOC	18.1	17.7	<1
C#CCC(O)C(=O)NCOC	C#CCC(O)=C(O)NCOC	25.9	25.6	<1
C#CCNC(=O)C(CC)C1CC1	C#CCN=C(O)C(CC)C1CC1	13.4	14.2	<1
C#CCNC(=O)C(CC)C1CC1	C#CCNC(O)=C(CC)C1CC1	24.2	25.1	<1